## Isomers, computed (isolated molecules, 298.15 K, ±1.2 kJ/mol)

### C9H17BrN4O5S2

| isomer | ΔH relative to the lowest isomer listed (kJ/mol) |
| --- | --- |
| NS(=O)(=O)C1(NC(=O)NS(=O)(=O)[C@H]2CC[C@@H](Br)CN2)CC1 | 0 |
| NS(=O)(=O)C1(NC(=O)NS(=O)(=O)[C@H]2CC[C@H](Br)CN2)CC1 | 2 |

### C7H16B2F2N2O5

| isomer | ΔH relative to the lowest isomer listed (kJ/mol) |
| --- | --- |
| N[C@H]1CN[C@](B(O)O)(C(F)F)[C@@H](B(O)OCO)C1 | 0 |
| N[C@H]1CN[C@](B(O)O)(C(F)F)[C@H](B(O)OCO)C1 | 10 |
| N[C@H]1CN[C@@](B(O)O)(C(F)F)[C@@H](B(O)OCO)C1 | 15 |
| N[C@H]1CN[C@@](B(O)O)(C(F)F)[C@H](B(O)OCO)C1 | 15 |

### C10H10ClNO2

| isomer | ΔH relative to the lowest isomer listed (kJ/mol) |
| --- | --- |
| O=[N+]([O-])c1ccc([C@H]2CC[C@@H]2Cl)cc1 | 0 |
| O=[N+]([O-])c1ccc([C@H]2CC[C@H]2Cl)cc1 | 10 |